## Conformers (calculated, gas phase, atoms numbered as in the SMILES, hydrogens last, from a machine-learned potential, ±0.4 kJ/mol)

### CS/C(=C\P(C)C)N1[C@@H](S)[C@@H]1C#N

conformer	shape	relative energy (kJ/mol)
1	C1-S2-C3-C4 -123°; C3-C4-P5-C6 76°; S2-C3-N8-C9 75°; N8-C9-S10-H25 -75°	0.00
2	C1-S2-C3-C4 125°; C3-C4-P5-C6 78°; S2-C3-N8-C9 -60°; N8-C9-S10-H25 -93°	0.19
3	C1-S2-C3-C4 -127°; C3-C4-P5-C6 -179°; S2-C3-N8-C9 148°; N8-C9-S10-H25 -82°	2.12
4	C1-S2-C3-C4 129°; C3-C4-P5-C6 180°; S2-C3-N8-C9 -122°; N8-C9-S10-H25 167°	3.97

### CS/C(=C\P(C)C)N1[C@H](C#N)[C@@H]1S

conformer	shape	relative energy (kJ/mol)
1	C1-S2-C3-C4 136°; C3-C4-P5-C6 80°; S2-C3-N8-C9 -140°; C9-C12-S13-H26 100°	0.00
2	C1-S2-C3-C4 -92°; C3-C4-P5-C6 -179°; S2-C3-N8-C9 143°; C9-C12-S13-H26 -151°	3.58
3	C1-S2-C3-C4 -84°; C3-C4-P5-C6 -79°; S2-C3-N8-C9 -25°; C9-C12-S13-H26 -28°	5.26
4	C1-S2-C3-C4 88°; C3-C4-P5-C6 79°; S2-C3-N8-C9 -49°; C9-C12-S13-H26 -31°	5.45
5	C1-S2-C3-C4 86°; C3-C4-P5-C6 80°; S2-C3-N8-C9 -46°; C9-C12-S13-H26 97°	9.91

### CS/C(=C/c1cccc(C(C)C)c1)NC(=O)c1ncn[nH]1

conformer	shape	relative energy (kJ/mol)
1	C1-S2-C3-C4 -125°; C3-C4-C5-C6 -147°; C8-C9-C10-C11 70°; S2-C3-N14-C15 -129°; C3-N14-C15-O16 -3°	0.00
2	C1-S2-C3-C4 -125°; C3-C4-C5-C6 38°; C8-C9-C10-C11 -119°; S2-C3-N14-C15 -128°; C3-N14-C15-O16 -6°	1.42
3	C1-S2-C3-C4 91°; C3-C4-C5-C6 32°; C8-C9-C10-C11 -116°; S2-C3-N14-C15 43°; C3-N14-C15-O16 3°	6.56
4	C1-S2-C3-C4 126°; C3-C4-C5-C6 135°; C8-C9-C10-C11 43°; S2-C3-N14-C15 141°; C3-N14-C15-O16 157°	9.28

### CS/C(=C\c1cccc(C(C)C)c1)NC(=O)c1ncn[nH]1

conformer	shape	relative energy (kJ/mol)
1	C1-S2-C3-C4 54°; C3-C4-C5-C6 -144°; C8-C9-C10-C11 -21°; S2-C3-N14-C15 -166°; C3-N14-C15-O16 -4°	0.00
2	C1-S2-C3-C4 53°; C3-C4-C5-C6 35°; C8-C9-C10-C11 -123°; S2-C3-N14-C15 -162°; C3-N14-C15-O16 -5°	0.04
3	C1-S2-C3-C4 54°; C3-C4-C5-C6 32°; C8-C9-C10-C11 60°; S2-C3-N14-C15 -167°; C3-N14-C15-O16 -4°	0.15
4	C1-S2-C3-C4 115°; C3-C4-C5-C6 -37°; C8-C9-C10-C11 -119°; S2-C3-N14-C15 162°; C3-N14-C15-O16 5°	2.83
5	C1-S2-C3-C4 113°; C3-C4-C5-C6 -36°; C8-C9-C10-C11 67°; S2-C3-N14-C15 164°; C3-N14-C15-O16 5°	2.95

### CS/C(=C/c1nnc(F)o1)[C@@]12CNCC[C@@H]1CCN2

conformer	shape	relative energy (kJ/mol)
1	C1-S2-C3-C4 -6°; C3-C4-C5-N6 117°; S2-C3-C11-C12 -80°; C3 on C11 equatorial; N19 on C11 axial; C17 on C16 equatorial	0.00
2	C1-S2-C3-C4 121°; C3-C4-C5-N6 7°; S2-C3-C11-C12 118°; C3 on C11 equatorial; N19 on C11 axial; C17 on C16 equatorial	14.83
3	C1-S2-C3-C4 119°; C3-C4-C5-N6 -179°; S2-C3-C11-C12 119°; C3 on C11 equatorial; N19 on C11 axial; C17 on C16 equatorial	23.20
4	C1-S2-C3-C4 109°; C3-C4-C5-N6 40°; S2-C3-C11-C12 103°	40.77

### CS/C(=C/c1nnc(F)o1)[C@@]12CNCC[C@H]1CCN2

conformer	shape	relative energy (kJ/mol)
1	C1-S2-C3-C4 5°; C3-C4-C5-N6 20°; S2-C3-C11-C12 -119°; C3 on C11 axial; N19 on C11 equatorial; C17 on C16 equatorial; hydrogen bond N19-H···N6 2.11 Å	0.00
2	C1-S2-C3-C4 -1°; C3-C4-C5-N6 -72°; S2-C3-C11-C12 -92°; C3 on C11 axial; N19 on C11 equatorial; C17 on C16 equatorial	4.38
3	C1-S2-C3-C4 2°; C3-C4-C5-N6 131°; S2-C3-C11-C12 -91°; C3 on C11 axial; N19 on C11 equatorial; C17 on C16 equatorial	7.62
4	C1-S2-C3-C4 6°; C3-C4-C5-N6 -163°; S2-C3-C11-C12 -124°; C3 on C11 axial; N19 on C11 equatorial; C17 on C16 equatorial	8.54